Bonds broken and formed, calculated (gas phase, 298.15 K, bond dissociation enthalpies in kJ/mol, machine-learned potential, ±3 kJ/mol)

COC(=O)C=Cc1ccc([N+](=O)[O-])cc1 + N (ammonia) -> COC(=O)C=Cc1ccc(N)cc1 + O=[NH+][O-]; broken C-N in COC(=O)C=Cc1ccc([N+](=O)[O-])cc1 306.6, N-H in N (ammonia) 448.6; formed C-N in COC(=O)C=Cc1ccc(N)cc1 440.7, N-H in O=[NH+][O-] 294.5; ΔH 755.2 - 735.2 = 20.0 kJ/mol